# Geometry and vibrations, computed (gas phase, Å, at the energy minimum)

## OCC/C=C(/O)Cc1ccncc1, C10H13NO2

26
C10H13NO2
N -0.0475 3.3576 -2.3656
H 0.0936 1.1688 1.9197
C -0.8755 -1.6122 0.4168
H 0.2894 -4.0578 0.9582
H 1.8726 0.8640 -1.1726
H 1.1388 0.1138 0.9755
C 0.3361 -2.2391 -0.2038
C -0.9469 3.3811 -1.3773
H -2.8018 -0.4682 1.3332
H -1.7742 -2.2221 0.4592
H 0.0516 -2.7481 -1.1273
C -0.9153 2.5348 -0.2772
H 0.6972 -2.1998 2.3236
H 1.6593 2.4483 -3.0593
C 0.9916 -3.2489 0.7308
H 1.0709 -1.4815 -0.4729
C 0.1794 0.6248 0.9780
H -1.7340 4.1183 -1.4716
O -2.0801 0.1521 1.4666
C -0.9358 -0.3788 0.9316
C 1.0495 1.5657 -1.1978
C 0.1064 1.5931 -0.1765
O 1.4533 -2.6380 1.9227
H 1.8680 -3.6881 0.2586
H -1.6776 2.6031 0.4858
C 0.9310 2.4572 -2.2582

Vibrational wavenumbers, cm⁻¹: 9, 39, 49, 86, 114, 172, 216, 263, 304, 355, 385, 393, 422, 443, 479, 497, 506, 547, 659, 678, 752, 799, 814, 851, 868, 887, 892, 925, 947, 981, 1004, 1009, 1035, 1088, 1093, 1104, 1126, 1154, 1201, 1229, 1234, 1234, 1245, 1267, 1303, 1331, 1360, 1372, 1384, 1425, 1438, 1448, 1477, 1502, 1518, 1531, 1610, 1647, 1732, 3008, 3045, 3062, 3100, 3109, 3125, 3132, 3168, 3173, 3188, 3204, 3802, 3820
Zero-point energy: 5.912 eV
Entropy at 298.15 K (vibrations below 60 cm^-1 counted as 60): 466.8 J/(mol K)
Rotational constants (GHz): 1.505, 0.426, 0.369

## OCC/C=C(\O)Cc1ccncc1, C10H13NO2

26
C10H13NO2
C -0.0918 1.7754 0.1621
C 2.7526 0.7663 -2.1406
H 0.0056 2.1586 1.1761
C -1.0662 0.6350 0.1559
C -1.5159 0.0369 1.2670
O -1.8539 -2.3600 -0.5654
C -2.5509 -1.0546 1.2989
C 3.5475 0.7228 -0.0142
H -1.7228 -0.6336 -1.0987
O -1.4369 0.2949 -1.1062
H 2.2039 1.2569 1.5714
C 1.4934 1.1752 -1.7214
H 4.3844 0.5403 0.6480
C 2.3229 1.1271 0.5038
H -1.1187 0.3904 2.2080
H -2.9374 -1.1521 2.3133
H -1.2380 -3.0439 -0.8301
H 0.7031 1.3349 -2.4406
H -2.7962 -3.1856 1.0790
H -0.4990 2.5710 -0.4651
H -3.4012 -0.7908 0.6633
H -1.1189 -2.6647 1.3548
C -2.0548 -2.4168 0.8517
N 3.7789 0.5382 -1.3155
H 2.9506 0.6148 -3.1942
C 1.2598 1.3633 -0.3614

Vibrational wavenumbers, cm⁻¹: 24, 35, 54, 106, 147, 187, 220, 237, 257, 305, 331, 386, 396, 473, 504, 546, 600, 678, 686, 697, 758, 776, 801, 825, 878, 886, 918, 934, 957, 980, 1003, 1009, 1045, 1085, 1093, 1100, 1109, 1171, 1181, 1221, 1236, 1245, 1272, 1276, 1317, 1336, 1365, 1372, 1399, 1435, 1446, 1448, 1478, 1482, 1523, 1531, 1610, 1647, 1727, 3028, 3029, 3050, 3081, 3094, 3116, 3166, 3171, 3187, 3188, 3206, 3612, 3867
Zero-point energy: 5.922 eV
Entropy at 298.15 K (vibrations below 60 cm^-1 counted as 60): 463.5 J/(mol K)
Rotational constants (GHz): 1.501, 0.412, 0.397

## OCCC/C(O)=C/Br, C5H9BrO2

17
C5H9BrO2
C 2.0701 -0.3435 0.2553
O -0.9354 -0.7480 -1.9583
Br 3.6388 0.7023 0.3544
H -0.5822 -1.0571 1.8730
C -1.4384 0.0343 0.2242
C 0.9702 0.0084 0.9251
H -1.6294 0.9324 0.8121
H -1.9717 1.0178 -1.6051
H -0.7009 -0.5011 -2.8535
H -0.2399 1.0668 -1.2296
H -0.1303 -1.6778 0.2839
H -2.3458 -0.5703 0.2347
O 0.8754 1.1106 1.7060
H 1.7266 1.5672 1.6949
H 2.1313 -1.2122 -0.3746
C -1.1366 0.4406 -1.2006
C -0.3018 -0.7703 0.8581

Vibrational wavenumbers, cm⁻¹: 42, 53, 115, 167, 222, 232, 259, 325, 364, 478, 497, 543, 669, 708, 741, 805, 866, 921, 962, 1066, 1079, 1109, 1155, 1175, 1240, 1267, 1295, 1322, 1361, 1388, 1412, 1460, 1478, 1486, 1527, 1704, 3012, 3047, 3056, 3064, 3105, 3128, 3267, 3732, 3861
Zero-point energy: 3.767 eV
Entropy at 298.15 K (vibrations below 60 cm^-1 counted as 60): 410.9 J/(mol K)
Rotational constants (GHz): 2.681, 0.598, 0.535